Enthalpies of isomers, computed (isolated molecules, 298.15 K)

C12H14O (±0.2 kcal/mol):

isomer                          enthalpy above the lowest of these (kcal/mol)
C=C(C)[C@@H]1O[C@H]1Cc1ccccc1   0.0
C=C(C)[C@@H]1O[C@@H]1Cc1ccccc1  0.0

C13H22F3NO3S (±0.9 kcal/mol):

isomer                                                          enthalpy above the lowest of these (kcal/mol)
C[C@@H]1C[C@@H]2CC[C@@](CN)(OC(F)(F)F)C[C@@H]2[C@H]1S(C)(=O)=O  10.9
CC(=O)N[C@@H]1CC[C@H](S(=O)(=O)CC(C)C)[C@H](C(F)(F)F)C1         0.8
CSC(C)(C)COC(=O)N1CCC[C@@H]1C[C@@H](O)C(F)(F)F                  0.0

C12H19N (±0.2 kcal/mol):

isomer                             enthalpy above the lowest of these (kcal/mol)
C#C[C@@H]1CN[C@@H]2CCCCCC[C@H]12   3.2
C#C[C@@H]1CN[C@H]2CCCCCC[C@H]12    0.7
C#C[C@@H]1CN[C@H]2CCCCCC[C@@H]12   0.2
C#C[C@@H]1CN[C@@H]2CCCCCC[C@@H]12  0.0

C7H13FO (±0.19 kcal/mol):

isomer                   enthalpy above the lowest of these (kcal/mol)
CC(C)(C)[C@@H](O)/C=C\F  0.1
CC(C)(C)[C@@H](O)/C=C/F  0.0

C5H5NO2S (±0.19 kcal/mol):

isomer                       enthalpy above the lowest of these (kcal/mol)
N#C[C@@H]1C[C@H](S)C(=O)O1   0.9
N#C[C@@H]1C[C@@H](S)C(=O)O1  0.0

C16H26N4OS (±0.3 kcal/mol):

isomer                                        enthalpy above the lowest of these (kcal/mol)
O[C@@H](Cc1ncncn1)S[C@]12CCCCC[C@@H]1CCCCN2   4.7
O[C@@H](Cc1ncncn1)S[C@@]12CCCCC[C@H]1CCCCN2   3.2
O[C@@H](Cc1ncncn1)S[C@]12CCCCC[C@H]1CCCCN2    0.2
O[C@@H](Cc1ncncn1)S[C@@]12CCCCC[C@@H]1CCCCN2  0.0

C9H14F3NO3 (±0.3 kcal/mol):

isomer                                        enthalpy above the lowest of these (kcal/mol)
COC(=O)[C@@H]1C[C@@H](C)C[C@H](OC(F)(F)F)N1   6.1
COC(=O)[C@@H]1C[C@H](C)C[C@H](OC(F)(F)F)N1    4.1
COC(=O)[C@@H]1C[C@@H](C)C[C@@H](OC(F)(F)F)N1  2.4
COC(=O)[C@@H]1C[C@H](C)C[C@@H](OC(F)(F)F)N1   0.0

C5H6N2O2S (±0.2 kcal/mol):

isomer                  enthalpy above the lowest of these (kcal/mol)
CS(=O)(=O)/N=C\C=C\C#N  2.9
CS(=O)(=O)/N=C\C=C/C#N  2.5
CS(=O)(=O)/N=C/C=C\C#N  1.6
CS(=O)(=O)/N=C/C=C/C#N  0.0